# Enthalpies of homolysis, calculated (isolated molecules, 298.15 K, from a machine-learned potential, ±2 kJ/mol)

## OB(O)OB(O)c1ncns1

bond: radicals formed | enthalpy of homolysis (kJ/mol)
- B-O: [O]B(O)O + O[B]c1ncns1 | 643
- B-O: OB(O)O[B]c1ncns1 + hydroxyl radical, [OH] | 640
- B-O: hydroxyl radical, [OH] + O[B]OB(O)c1ncns1 | 632
- B-O: O[B]O + [O]B(O)c1ncns1 | 620
- C-B: O[B]OB(O)O + [c]1ncns1 | 526
- O-H: [O]B(OB(O)O)c1ncns1 + hydrogen atom, [H] | 502
- O-H: [O]B(O)OB(O)c1ncns1 + hydrogen atom, [H] | 500
- C-H: OB(O)OB(O)c1n[c]ns1 + hydrogen atom, [H] | 480

## NCn1cnnc1Cl

- C-H: NCn1[c]nnc1Cl + hydrogen atom, [H] | 494
- N-H: [NH]Cn1cnnc1Cl + hydrogen atom, [H] | 434
- C-Cl: NCn1[c]nnc1 + chlorine atom, [Cl] | 420
- C-H: N[CH]n1cnnc1Cl + hydrogen atom, [H] | 390
- C-N: amino radical, [NH2] + [CH2]n1cnnc1Cl | 354
- C-N: [CH2]N + ClC1=NN=C[N]1 | 339

## Nc1ccc(CSCc2ccc(Cl)cc2)cc1

- C-H: Nc1ccc(CSCc2c[c]c(Cl)cc2)cc1 + hydrogen atom, [H] | 478
- C-H: Nc1[c]cc(CSCc2ccc(Cl)cc2)cc1 + hydrogen atom, [H] | 473
- C-H: Nc1ccc(CSCc2[c]cc(Cl)cc2)cc1 + hydrogen atom, [H] | 472
- C-H: Nc1c[c]c(CSCc2ccc(Cl)cc2)cc1 + hydrogen atom, [H] | 472
- C-N: amino radical, [NH2] + Clc1ccc(CSCc2cc[c]cc2)cc1 | 437
- C-C: Nc1cc[c]cc1 + [CH2]SCc1ccc(Cl)cc1 | 414
- C-C: [CH2]SCc1ccc(N)cc1 + Clc1cc[c]cc1 | 411
- C-Cl: Nc1ccc(CSCc2cc[c]cc2)cc1 + chlorine atom, [Cl] | 407
- N-H: [NH]c1ccc(CSCc2ccc(Cl)cc2)cc1 + hydrogen atom, [H] | 378
- C-H: Nc1ccc([CH]SCc2ccc(Cl)cc2)cc1 + hydrogen atom, [H] | 359
- C-H: Nc1ccc(CS[CH]c2ccc(Cl)cc2)cc1 + hydrogen atom, [H] | 357
- C-S: [CH2]c1ccc(N)cc1 + [S]Cc1ccc(Cl)cc1 | 270
- C-S: Nc1ccc(C[S])cc1 + [CH2]c1ccc(Cl)cc1 | 268

## CSCC(C(=O)O)C(C)(C)C

- C-O: CSCC([C]=O)C(C)(C)C + hydroxyl radical, [OH] | 458
- O-H: CSCC(C([O])=O)C(C)(C)C + hydrogen atom, [H] | 458
- C-H: [CH2]C(C)(C)C(CSC)C(=O)O + hydrogen atom, [H] | 426
- C-H: [CH2]SCC(C(=O)O)C(C)(C)C + hydrogen atom, [H] | 391
- C-H: CS[CH]C(C(=O)O)C(C)(C)C + hydrogen atom, [H] | 386
- C-H: CSC[C](C(=O)O)C(C)(C)C + hydrogen atom, [H] | 382
- C-C: CSC[CH]C(C)(C)C + O=[C]O | 373
- C-C: CSCC([C](C)C)C(=O)O + methyl radical, [CH3] | 360
- C-C: CSC[CH]C(=O)O + tert-butyl radical, C[C](C)C | 322
- C-C: [CH2]SC + CC(C)(C)[CH]C(=O)O | 312
- C-S: methyl radical, [CH3] + CC(C)(C)C(C[S])C(=O)O | 309
- C-S: C[S] + [CH2]C(C(=O)O)C(C)(C)C | 305